Calculated tautomers (isolated molecules, 298.15 K, machine-learned potential, ±0.5 kcal/mol)

| tautomer A | tautomer B | ΔH (A to B) (kcal/mol) | ΔG (A to B) (kcal/mol) |
| --- | --- | --- | --- |
| N=C(O)c1nc(C=O)cs1 | NC(=O)c1nc(C=O)cs1 | -12.6 | -13.1 |
| N=C(O)c1nc(CO)cs1 | NC(=O)c1nc(CO)cs1 | -13.3 | -13.7 |
| N=C(O)c1nc(Cc2ccccc2)cs1 | NC(=O)c1nc(Cc2ccccc2)cs1 | -13.3 | -14.0 |
| N=C(O)c1nc(F)cs1 | NC(=O)c1nc(F)cs1 | -12.8 | -13.3 |
| N=C(O)c1nc([N+](=O)[O-])cs1 | NC(=O)c1nc([N+](=O)[O-])cs1 | -12.8 | -13.3 |
| N=C(O)c1nccs1 | NC(=O)c1nccs1 | -13.6 | -13.9 |
| NCC1=CSC(=Cc2ccccc2)N1 | NCc1csc(Cc2ccccc2)n1 | -16.1 | -16.2 |
| N=c1[nH]c(CN)cs1 | NCc1csc(N)n1 | -8.0 | -8.2 |